Computed vibrations (gas phase, harmonic):

**C=CC/C(O)=C/C(=O)CCO, C8H12O3**

Frequencies (harmonic, cm-1): 32, 52, 70, 106, 123, 165, 177, 222, 310, 338, 386, 433, 454, 506, 533, 557, 610, 677, 720, 803, 881, 903, 921, 937, 941, 949, 983, 994, 1024, 1069, 1104, 1139, 1146, 1203, 1223, 1251, 1263, 1314, 1329, 1385, 1398, 1416, 1433, 1449, 1454, 1473, 1481, 1512, 1642, 1686, 1699, 3028, 3036, 3040, 3082, 3083, 3108, 3145, 3160, 3226, 3240, 3243, 3802
Zero-point energy: 120.2 kcal/mol
Entropy at 298.15 K (vibrations below 60 cm^-1 counted as 60): 452.2 J/(mol K)
Rotational constants (GHz): 2.386, 0.480, 0.415

**C#C[C@](C)(O)OC, C5H8O2**

Frequencies (harmonic, cm-1): 100, 157, 176, 205, 249, 290, 325, 393, 444, 494, 572, 629, 664, 672, 730, 904, 957, 1096, 1129, 1158, 1189, 1205, 1240, 1388, 1414, 1474, 1488, 1499, 1503, 1524, 2179, 3038, 3056, 3111, 3142, 3155, 3164, 3462, 3810
Zero-point energy: 76.3 kcal/mol
Entropy at 298.15 K (vibrations below 60 cm^-1 counted as 60): 364.6 J/(mol K)
Rotational constants (GHz): 3.040, 2.636, 1.966